Reaction thermochemistry (calculated, isolated molecules, 298.15 K, ±0.8 kcal/mol):

reaction: heat of reaction (kcal/mol), Gibbs energy of reaction (kcal/mol), log10 K
CC(=O)OCOC(=O)C(N)(Cl)[N+](=O)[O-] + Cl = CC(=O)OCOC(=O)C(N)[N+](=O)[O-] + ClCl: 22.1, 21.6, -15.8
CC(=O)O + NC(C(=O)OCO)[N+](=O)[O-] = CC(=O)OCOC(=O)C(N)[N+](=O)[O-] + O: 0.6, 2.5, -1.9
CC(=O)OCOC(=O)C(N)N + 2 O = CC(=O)OCOC(=O)C(N)[N+](=O)[O-] + 3 [H][H]: 107.3, 104.5, -76.6
CC(=O)OCOC=O + CC(N)[N+](=O)[O-] = CC(=O)OCOC(=O)C(N)[N+](=O)[O-] + C: -2.0, 1.2, -0.9